Calculated isomers of C5H7F2NO (isolated molecules, 298.15 K, ±0.19 kcal/mol):

{"isomer": "C/C(=C/C(N)=O)C(F)F", "relative_enthalpy_kcal_per_mol": 0.0}
{"isomer": "C/C(=C\\C(N)=O)C(F)F", "relative_enthalpy_kcal_per_mol": 0.4}